**Bridge cut from diamond, C29H48, heated, 1.5 ps at each temperature, computed**

temperature (K),bonds left from before heating,pieces,outcome
300,100%,1,holds its shape
700,100%,1,holds its shape
1100,100%,1,bends but holds
1600,100%,1,folds up
2200,100%,1,folds up


**Castle cut from gold, Au64**

Root-mean-square spreads of the atoms along three axes (Å): as cut 5.1 × 4.7 × 3.2, relaxed 3.9 × 2.9 × 2.1

Energy released: 49.4 eV, error not measured


**Chain link cut from magnesium oxide, Mg22O22**

Root-mean-square spreads of the atoms along three axes (Å): as cut 3.6 × 3.3 × 1.0, relaxed 3.7 × 2.1 × 1.2

Energy released: 36.3 eV, ±2%


**Skateboard cut from magnesium oxide, Mg28O28, heated, 1.5 ps at each temperature**

| temperature (K) | bonds left from before heating | pieces | outcome |
| --- | --- | --- | --- |
| 300 | 100% | 1 | bends but holds |
| 700 | 99% | 1 | bends but holds |
| 1100 | 92% | 1 | bends but holds |
| 1600 | 88% | 1 | bends but holds |
| 2200 | 80% | 1 | rearranges |


**Skateboard cut from silicon, H36Si25, heated, 1.5 ps at each temperature**

| temperature (K) | bonds left from before heating | pieces | outcome |
| --- | --- | --- | --- |
| 300 | 100% | 1 | holds its shape |
| 700 | 100% | 1 | holds its shape |
| 1100 | 100% | 1 | bends but holds |
| 1600 | 100% | 1 | holds its shape |
| 2200 | 100% | 1 | holds its shape |


**Starfish cut from cubic boron nitride, B12H28N12, heated, 1.5 ps at each temperature**

| temperature (K) | bonds left from before heating | pieces | outcome |
| --- | --- | --- | --- |
| 300 | 100% | 1 | holds its shape |
| 700 | 100% | 1 | holds its shape |
| 1100 | 100% | 1 | holds its shape |
| 1600 | 100% | 1 | holds its shape |
| 2200 | 100% | 1 | holds its shape |

Relaxed (Å):
N -2.65 0.91 0.91
B -1.79 -0.06 1.85
B -1.79 1.88 -0.03
N -0.86 -0.86 0.92
N -0.85 0.99 -0.89
N -0.85 0.83 2.71
N -0.86 2.68 0.91
B 0.25 -1.85 1.60
B 0.00 0.04 -0.00
B 0.04 -0.09 3.67
B 0.04 1.91 -1.84
B 0.00 1.78 1.82
B 0.25 3.67 0.22
N 0.85 -0.98 -0.82
N 0.95 -0.90 2.68
N 0.95 0.91 0.91
N 0.95 2.72 -0.86
N 0.85 2.80 2.64
B 1.46 -1.96 0.32
B 1.87 -0.00 1.83
B 1.87 1.82 -0.01
B 1.46 3.78 1.50
N 2.63 -1.04 0.92
N 2.63 2.86 0.90
H -3.28 0.35 0.34
H -3.28 1.47 1.48
H -2.53 -0.74 2.51
H -2.53 2.56 -0.69
H -1.43 -1.49 0.35
H -1.43 0.43 -1.52
H -1.43 1.38 3.35
H -1.43 3.31 1.47
H -0.30 -2.78 2.12
H 0.71 0.63 4.38
H -0.68 -0.82 4.30
H 0.72 1.19 -2.56
H -0.68 2.64 -2.48
H -0.30 4.60 -0.30
H 0.26 -1.53 -1.43
H 1.52 -0.53 -1.43
H 1.52 -1.50 3.27
H 1.52 3.32 -1.45
H 0.26 3.35 3.25
H 1.52 2.35 3.25
H 1.91 -2.96 -0.19
H 2.65 0.67 2.49
H 2.65 1.16 -0.67
H 1.91 4.78 2.01
H 3.24 -1.61 1.50
H 3.24 -0.60 0.23
H 3.23 2.42 1.59
H 3.23 3.43 0.32